Calculated tautomeric equilibria (gas phase, 298.15 K, ±0.03 eV):

tautomer A: tautomer B, ΔH (A to B) (eV), ΔG (A to B) (eV), B at equilibrium (%)
CC(=O)C1CCC(N)CC1C(F)(F)F: C=C(O)C1CCC(N)CC1C(F)(F)F, 0.511, 0.535, <1
CC(=O)C1CCC(N)CC1C(F)(F)F: CC(O)=C1CCC(N)CC1C(F)(F)F, 0.540, 0.532, <1